**Electron affinities of radicals, computed (gas phase, 298.15 K, ±0.4 kcal/mol)**

radical	anion	electron affinity (kcal/mol)
C=CC[C](N)C(=O)O	C=CC[C-](N)C(=O)O	26.0
C=CN[C](O)C(=O)O	C=CN[C-](O)C(=O)O	26.2
CC#C[C](NC)C(=O)O	CC#C[C-](NC)C(=O)O	30.7
O=C(O)[CH]NCF	O=C(O)[CH-]NCF	31.5
C#C[C](N)C(=O)O	C#C[C-](N)C(=O)O	36.0
O=C(O)[CH]NS	O=C(O)[CH-]NS	36.9
C=CN[C](S)C(=O)O	C=CN[C-](S)C(=O)O	36.9
O=CN[CH]C(=O)O	O=CN[CH-]C(=O)O	42.8
O=C(O)CN[S]	O=C(O)CN[S-]	49.5
O=C(O)[CH]N[N+](=O)[O-]	O=C(O)[CH-]N[N+](=O)[O-]	54.0
C=C[N]C(O)C(=O)O	C=C[N-]C(O)C(=O)O	54.9
C=C[N]C(S)C(=O)O	C=C[N-]C(S)C(=O)O	55.8
C=CNC([S])C(=O)O	C=CNC([S-])C(=O)O	73.1
O=C[N]CC(=O)O	O=C[N-]CC(=O)O	87.1
[C]#CC(N)C(=O)O	[C-]#CC(N)C(=O)O	88.5
[O]C(=O)CNCCl	O=C([O-])CNCCl	92.2
[O]C(=O)CNCl	O=C([O-])CNCl	92.2
[O]C(=O)CNC=O	O=CNCC(=O)[O-]	95.3
[O]C(=O)CN[N+](=O)[O-]	O=C([O-])CN[N+](=O)[O-]	102.0